Tautomeric equilibria (calculated, gas phase, 298.15 K, ±0.5 kcal/mol):

tautomer A	tautomer B	ΔH (A to B) (kcal/mol)	ΔG (A to B) (kcal/mol)	B at equilibrium (%)
CSC1CCCOC1=CO	CSC1CCCOC1C=O	-4.7	-4.8	>99